## Conformers, computed (gas phase, atoms numbered as in the SMILES, hydrogens last, ±0.004 eV)

### Nc1ccc([C@H]2CCC=C[C@@H]2CCO)cc1

conformer	shape	relative energy (eV)
1	H17-N1-C2-C3 156°; C4-C5-C6-C7 -66°; C10-C11-C12-C13 77°; C11-C12-C13-O14 62°; C12-C13-O14-H33 54°	0.000
2	H17-N1-C2-C3 -27°; C4-C5-C6-C7 118°; C10-C11-C12-C13 71°; C11-C12-C13-O14 -180°; C12-C13-O14-H33 -58°	0.029
3	H17-N1-C2-C3 156°; C4-C5-C6-C7 -59°; C10-C11-C12-C13 -65°; C11-C12-C13-O14 171°; C12-C13-O14-H33 178°	0.045
4	H17-N1-C2-C3 -155°; C4-C5-C6-C7 118°; C10-C11-C12-C13 82°; C11-C12-C13-O14 -66°; C12-C13-O14-H33 -179°	0.049
5	H17-N1-C2-C3 27°; C4-C5-C6-C7 109°; C10-C11-C12-C13 167°; C11-C12-C13-O14 -167°; C12-C13-O14-H33 -172°	0.061

### Nc1ccc([C@H]2CCC=C[C@H]2[SiH3])cc1

conformer	shape	relative energy (eV)
1	H15-N1-C2-C3 28°; C4-C5-C6-C7 160°	0.000
2	H15-N1-C2-C3 26°; C4-C5-C6-C7 -26°	0.003
3	H15-N1-C2-C3 -156°; C4-C5-C6-C7 -80°	0.067
4	H15-N1-C2-C3 27°; C4-C5-C6-C7 -80°	0.070